Calculated electron affinities of radicals (gas phase, 298.15 K, machine-learned potential, ±0.5 kcal/mol)

radical: anion, electron affinity (kcal/mol)
FC(F)(F)c1cnc([S])cn1: FC(F)(F)c1cnc([S-])cn1, 78.6